Acidities of CS(=O)(=O)c1cscc1S(C)(=O)=O, computed (gas phase, 298.15 K, ±2 kJ/mol)

| ion formed | atom | deprotonation enthalpy (kJ/mol) |
| --- | --- | --- |
| [CH2-]S(=O)(=O)c1cscc1S(C)(=O)=O | C | 1495.0 |